Deprotonation enthalpies, calculated (gas phase, 298.15 K, ±2 kJ/mol)

OB(O)CC(O)(O)O:

ion formed	atom	deprotonation enthalpy (kJ/mol)
[O-]B(O)CC(O)(O)O	O	1414.2
[O-]C(O)(O)CB(O)O	O	1418.3

OCc1cnccc1Cc1ccccc1:

ion formed	atom	deprotonation enthalpy (kJ/mol)
[O-]Cc1cnccc1Cc1ccccc1	O	1507.5

CC(=O)OCC(C)CF:

ion formed	atom	deprotonation enthalpy (kJ/mol)
[CH2-]C(=O)OCC(C)CF	C	1542.5

SC1CCC(c2ccco2)C1:

ion formed	atom	deprotonation enthalpy (kJ/mol)
[S-]C1CCC(c2ccco2)C1	S	1461.6